Bond dissociation enthalpy by substituent, computed (gas phase, 298.15 K, from a machine-learned potential, ±0.5 kcal/mol)

substituent: molecule | product | bond dissociation enthalpy (kcal/mol)
- H: c1ccc(Cc2cccs2)cc1 | [c]1cccc(Cc2cccs2)c1 + [H] | 112.4
- cyclobutyl: c1ccc(C(c2cccs2)C2CCC2)cc1 | [c]1cccc(C(c2cccs2)C2CCC2)c1 + [H] | 112.4
- allyl: C=CCC(c1ccccc1)c1cccs1 | C=CCC(c1c[c]ccc1)c1cccs1 + [H] | 112.5
- methoxycarbonyl: COC(=O)C(c1ccccc1)c1cccs1 | COC(=O)C(c1c[c]ccc1)c1cccs1 + [H] | 112.7
- chloromethyl: ClCC(c1ccccc1)c1cccs1 | ClCC(c1c[c]ccc1)c1cccs1 + [H] | 112.8
- nitro: O=[N+]([O-])C(c1ccccc1)c1cccs1 | O=[N+]([O-])C(c1c[c]ccc1)c1cccs1 + [H] | 113.0

- methylsulfonyl: CS(=O)(=O)CCC(Cl)CF | CS(=O)(=O)C[CH]C(Cl)CF + [H] | 97.3
- H: CCC(Cl)CF | C[CH]C(Cl)CF + [H] | 98.3
- dimethylamino: CN(C)CCC(Cl)CF | CN(C)C[CH]C(Cl)CF + [H] | 98.4
- phenyl: FCC(Cl)CCc1ccccc1 | FCC(Cl)[CH]Cc1ccccc1 + [H] | 99.5
- 2-furyl: FCC(Cl)CCc1ccco1 | FCC(Cl)[CH]Cc1ccco1 + [H] | 99.7
- trifluoromethyl: FCC(Cl)CCC(F)(F)F | FCC(Cl)[CH]CC(F)(F)F + [H] | 100.0
- ethynyl: C#CCCC(Cl)CF | C#CC[CH]C(Cl)CF + [H] | 100.2

- ethyl: CCCC(=O)NC[N+](=O)[O-] | CCCC(=O)[N]C[N+](=O)[O-] + [H] | 110.3
- isopropyl: CC(C)CC(=O)NC[N+](=O)[O-] | CC(C)CC(=O)[N]C[N+](=O)[O-] + [H] | 110.5
- tert-butyl: CC(C)(C)CC(=O)NC[N+](=O)[O-] | CC(C)(C)CC(=O)[N]C[N+](=O)[O-] + [H] | 110.9
- acetoxy: CC(=O)OCC(=O)NC[N+](=O)[O-] | CC(=O)OCC(=O)[N]C[N+](=O)[O-] + [H] | 111.4
- vinyl: C=CCC(=O)NC[N+](=O)[O-] | C=CCC(=O)[N]C[N+](=O)[O-] + [H] | 111.7
- hydroxymethyl: O=C(CCO)NC[N+](=O)[O-] | O=C(CCO)[N]C[N+](=O)[O-] + [H] | 112.0
- amino: NCC(=O)NC[N+](=O)[O-] | NCC(=O)[N]C[N+](=O)[O-] + [H] | 112.4
- chloro: O=C(CCl)NC[N+](=O)[O-] | O=C(CCl)[N]C[N+](=O)[O-] + [H] | 112.9
- aminomethyl: NCCC(=O)NC[N+](=O)[O-] | NCCC(=O)[N]C[N+](=O)[O-] + [H] | 113.2
- carboxy: O=C(O)CC(=O)NC[N+](=O)[O-] | O=C(O)CC(=O)[N]C[N+](=O)[O-] + [H] | 113.3
- acetyl: CC(=O)CC(=O)NC[N+](=O)[O-] | CC(=O)CC(=O)[N]C[N+](=O)[O-] + [H] | 113.3
- nitro: O=C(C[N+](=O)[O-])NC[N+](=O)[O-] | O=C(C[N+](=O)[O-])[N]C[N+](=O)[O-] + [H] | 113.3
- methoxycarbonyl: COC(=O)CC(=O)NC[N+](=O)[O-] | COC(=O)CC(=O)[N]C[N+](=O)[O-] + [H] | 113.4
- carbamoyl: NC(=O)CC(=O)NC[N+](=O)[O-] | NC(=O)CC(=O)[N]C[N+](=O)[O-] + [H] | 113.5
- fluoro: O=C(CF)NC[N+](=O)[O-] | O=C(CF)[N]C[N+](=O)[O-] + [H] | 114.0
- dimethylamino: CN(C)CC(=O)NC[N+](=O)[O-] | CN(C)CC(=O)[N]C[N+](=O)[O-] + [H] | 114.8
- methoxy: COCC(=O)NC[N+](=O)[O-] | COCC(=O)[N]C[N+](=O)[O-] + [H] | 115.0
- dimethylphosphoryl: CP(C)(=O)CC(=O)NC[N+](=O)[O-] | CP(C)(=O)CC(=O)[N]C[N+](=O)[O-] + [H] | 115.0
- methylsulfonyl: CS(=O)(=O)CC(=O)NC[N+](=O)[O-] | CS(=O)(=O)CC(=O)[N]C[N+](=O)[O-] + [H] | 115.5
- acetamido: CC(=O)NCC(=O)NC[N+](=O)[O-] | CC(=O)NCC(=O)[N]C[N+](=O)[O-] + [H] | 115.8